Computed reaction thermochemistry (isolated molecules, 298.15 K, ±0.8 kcal/mol):

| reaction | heat of reaction (kcal/mol) | ΔG (kcal/mol) |
| --- | --- | --- |
| CN(C)c1cccc2cc(C(N)=O)[nH]c12 + O[N+](=O)[O-] (nitric acid) -> CN(C)c1cc([N+](=O)[O-])cc2cc(C(N)=O)[nH]c12 + O (water) | -32.6 | -30.9 |
| CN(C)c1cccc2cc(C(N)=O)[nH]c12 + ClCl (chlorine) -> CN(CCl)c1cccc2cc(C(N)=O)[nH]c12 + Cl (hydrogen chloride) | -33.0 | -32.6 |
| CN(C)c1cccc2cc(C(N)=O)[nH]c12 + ClCl (chlorine) -> CN(C)c1cc(Cl)cc2cc(C(N)=O)[nH]c12 + Cl (hydrogen chloride) | -29.5 | -28.8 |
| CN(C)c1cccc2cc(C(N)=O)[nH]c12 + O[N+](=O)[O-] (nitric acid) -> CN(C)c1c([N+](=O)[O-])ccc2cc(C(N)=O)[nH]c12 + O (water) | -26.4 | -25.2 |
| CN(C)c1cccc2cc(C(N)=O)[nH]c12 + ClCl (chlorine) -> CN(C)c1ccc(Cl)c2cc(C(N)=O)[nH]c12 + Cl (hydrogen chloride) | -30.2 | -30.0 |
| CN(C)c1cccc2cc(C(N)=O)[nH]c12 + O (water) -> CN(C)c1cccc2cc(C(=O)O)[nH]c12 + N (ammonia) | 1.4 | 2.1 |
| CN(C)c1cccc2cc(C(N)=O)[nH]c12 + C (methane) -> Cc1cc2cccc(N(C)C)c2[nH]1 + NC=O (formamide) | 10.6 | 8.3 |
| C=CCC(C=O)CSC + Br (hydrogen bromide) -> CSCC(C=O)CCCBr | -17.2 | -5.9 |
| C=CCC(C=O)CSC + [H][H] (hydrogen) -> CCCC(C=O)CSC | -30.5 | -21.8 |
| C=CCC(C=O)CSC + BrBr (bromine) -> CSCC(C=O)CC(Br)CBr | -29.9 | -17.3 |
| C=CCC(C=O)CSC + C#N (hydrogen cyanide) -> C=CCC(CSC)C(O)C#N | -15.8 | -3.7 |
| C=CCC(C=O)CSC + C=CC=C (1,3-butadiene) -> CSCC(C=O)CC1CC=CCC1 | -39.7 | -24.1 |
| C=CCC(C=O)CSC + Cl (hydrogen chloride) -> CSCC(C=O)CC(C)Cl | -19.3 | -7.8 |
| C=CCC(C=O)CSC + ClCl (chlorine) -> C=CCC(C=O)C(Cl)SC + Cl (hydrogen chloride) | -30.0 | -29.2 |
| C=CCC(C=O)CSC + OO (hydrogen peroxide) -> C=CCC(CSC)C(=O)O + O (water) | -88.9 | -87.4 |
| CN(C)CC(O)CF + C (methane) -> CCF + CN(C)CCO | 5.3 | 3.2 |
| CN(C)CC(O)CF + ClCl (chlorine) -> CN(C)CC(O)C(F)Cl + Cl (hydrogen chloride) | -30.8 | -29.9 |
| CN(C)CC(O)CF -> CN(C)CC=CF + O (water) | 12.1 | 0.7 |
| CN(C)CC(O)CF -> CN(C)C=CCF + O (water) | 6.8 | -5.0 |
| CN(C)CC(O)CF + ClCl (chlorine) -> CN(C)C(Cl)C(O)CF + Cl (hydrogen chloride) | -34.5 | -33.6 |
| CN(C)CC(O)CF -> CN(C)CC(=O)CF + [H][H] (hydrogen) | 20.3 | 10.9 |
| CN(C)CC(O)CF + C (methane) -> CC(O)CN(C)C + CF (fluoromethane) | 4.5 | 3.4 |
| COC(=O)c1coc(C)n1 + ClCl (chlorine) -> COC(=O)c1nc(C)oc1Cl + Cl (hydrogen chloride) | -24.5 | -23.8 |
| COC(=O)c1coc(C)n1 + ClCl (chlorine) -> Cc1nc(C(=O)OCCl)co1 + Cl (hydrogen chloride) | -28.0 | -27.1 |
| COC(=O)c1coc(C)n1 + ClCl (chlorine) -> COC(=O)c1coc(CCl)n1 + Cl (hydrogen chloride) | -23.4 | -22.6 |
| COC(=O)c1coc(C)n1 + O[N+](=O)[O-] (nitric acid) -> COC(=O)c1nc(C)oc1[N+](=O)[O-] + O (water) | -17.3 | -16.1 |
| COC(=O)c1coc(C)n1 + C (methane) -> COC=O (methyl formate) + Cc1coc(C)n1 | 6.0 | 3.9 |
| COC(=O)c1coc(C)n1 + O (water) -> CO (methanol) + Cc1nc(C(=O)O)co1 | 4.1 | 3.3 |
| Fc1cccc(C=CCC2CC2)c1 + O[N+](=O)[O-] (nitric acid) -> O=[N+]([O-])c1ccc(C=CCC2CC2)cc1F + O (water) | -23.9 | -22.3 |
| Fc1cccc(C=CCC2CC2)c1 + O (water) -> OC(CCC1CC1)c1cccc(F)c1 | -7.6 | 4.2 |
| Fc1cccc(C=CCC2CC2)c1 + O (water) -> OC(Cc1cccc(F)c1)CC1CC1 | -9.1 | 2.7 |
| Fc1cccc(C=CCC2CC2)c1 + ClCl (chlorine) -> Fc1ccc(Cl)c(C=CCC2CC2)c1 + Cl (hydrogen chloride) | -28.3 | -27.3 |
| Fc1cccc(C=CCC2CC2)c1 + O[N+](=O)[O-] (nitric acid) -> O=[N+]([O-])c1cc(F)cc(C=CCC2CC2)c1 + O (water) | -29.5 | -27.9 |
| Fc1cccc(C=CCC2CC2)c1 + ClCl (chlorine) -> Fc1cccc(C=CC(Cl)C2CC2)c1 + Cl (hydrogen chloride) | -30.7 | -29.9 |
| Fc1cccc(C=CCC2CC2)c1 + BrBr (bromine) -> Fc1cccc(C(Br)C(Br)CC2CC2)c1 | -26.3 | -13.8 |
| Fc1cccc(C=CCC2CC2)c1 + [H][H] (hydrogen) -> CCCCC=Cc1cccc(F)c1 | -36.1 | -28.5 |
| C1CCCC(CCCC2CCNC2)CCC1 + C (methane) -> CCC1CCCCCCC1 + CCC1CCNC1 | 2.7 | -0.1 |
| C1CCCC(CCCC2CCNC2)CCC1 + ClCl (chlorine) -> ClC1CCCCCC(CCCC2CCNC2)C1 + Cl (hydrogen chloride) | -32.8 | -32.0 |
| C1CCCC(CCCC2CCNC2)CCC1 + C (methane) -> CC1CCCCCCC1 + CCCC1CCNC1 | 2.3 | -0.7 |
| C1CCCC(CCCC2CCNC2)CCC1 + ClCl (chlorine) -> ClC1NCCC1CCCC1CCCCCCC1 + Cl (hydrogen chloride) | -35.6 | -34.7 |
| CSCC(=O)Nc1cccc(OC(C)=O)c1 + OO (hydrogen peroxide) -> CC(=O)Oc1cccc(NC(=O)CS(C)=O)c1 + O (water) | -54.1 | -52.1 |
| CSCC(=O)Nc1cccc(OC(C)=O)c1 + C (methane) -> CC(=O)Nc1cccc(OC(C)=O)c1 + CSC (dimethyl sulfide) | 5.0 | 1.9 |
| CSCC(=O)Nc1cccc(OC(C)=O)c1 + O (water) -> CC(=O)O (acetic acid) + CSCC(=O)Nc1cccc(O)c1 | -2.9 | -4.3 |
| CSCC(=O)Nc1cccc(OC(C)=O)c1 + ClCl (chlorine) -> CSCC(=O)Nc1cccc(OC(C)=O)c1Cl + Cl (hydrogen chloride) | -28.8 | -28.0 |
| CSCC(=O)Nc1cccc(OC(C)=O)c1 + ClCl (chlorine) -> CSCC(=O)Nc1cccc(OC(=O)CCl)c1 + Cl (hydrogen chloride) | -22.8 | -21.8 |
| CSCC(=O)Nc1cccc(OC(C)=O)c1 + O[N+](=O)[O-] (nitric acid) -> CSCC(=O)Nc1ccc([N+](=O)[O-])c(OC(C)=O)c1 + O (water) | -27.2 | -25.1 |
| CSCC(=O)Nc1cccc(OC(C)=O)c1 + O[N+](=O)[O-] (nitric acid) -> CSCC(=O)Nc1cc(OC(C)=O)cc([N+](=O)[O-])c1 + O (water) | -29.6 | -28.0 |
| CSCC(=O)Nc1cccc(OC(C)=O)c1 + ClCl (chlorine) -> CSCC(=O)Nc1cc(Cl)cc(OC(C)=O)c1 + Cl (hydrogen chloride) | -28.7 | -28.1 |
| C#Cc1cc(N)c(CC)o1 + [H][H] (hydrogen) -> C=Cc1cc(N)c(CC)o1 | -44.1 | -35.1 |
| C#Cc1cc(N)c(CC)o1 + ClCl (chlorine) -> C#Cc1cc(N)c(CCCl)o1 + Cl (hydrogen chloride) | -29.7 | -28.6 |
| C#Cc1cc(N)c(CC)o1 + O[N+](=O)[O-] (nitric acid) -> C#Cc1oc(CC)c(N)c1[N+](=O)[O-] + O (water) | -28.1 | -26.4 |
| C#Cc1cc(N)c(CC)o1 + ClCl (chlorine) -> C#Cc1cc(N)c(C(C)Cl)o1 + Cl (hydrogen chloride) | -30.4 | -29.4 |
| C#Cc1cc(N)c(CC)o1 + ClCl (chlorine) -> C#Cc1oc(CC)c(N)c1Cl + Cl (hydrogen chloride) | -27.6 | -27.3 |
| C#Cc1cc(N)c(CC)o1 + C (methane) -> C#C (acetylene) + CCc1oc(C)cc1N | 5.9 | 5.6 |
| CC(S)CCCN + ClCl (chlorine) -> CC(S)CC(Cl)CN + Cl (hydrogen chloride) | -32.4 | -31.6 |
| CC(S)CCCN + C (methane) -> CCCCN + CCS | 4.9 | 2.3 |
| CC(S)CCCN + ClCl (chlorine) -> NCCCC(S)CCl + Cl (hydrogen chloride) | -28.2 | -28.0 |
| Cc1ccc(C(=O)C2CC2)cc1 + O[N+](=O)[O-] (nitric acid) -> Cc1ccc(C(=O)C2CC2)cc1[N+](=O)[O-] + O (water) | -28.3 | -26.0 |
| Cc1ccc(C(=O)C2CC2)cc1 + O (water) -> Cc1ccc(C(O)(O)C2CC2)cc1 | -1.1 | 10.5 |
| Cc1ccc(C(=O)C2CC2)cc1 + [H][H] (hydrogen) -> Cc1ccc(C(=O)C(C)C)cc1 | -34.9 | -26.9 |
| Cc1ccc(C(=O)C2CC2)cc1 + ClCl (chlorine) -> O=C(c1ccc(CCl)cc1)C1CC1 + Cl (hydrogen chloride) | -26.6 | -25.6 |
| Cc1ccc(C(=O)C2CC2)cc1 + NO (hydroxylamine) -> Cc1ccc(C(=NO)C2CC2)cc1 + O (water) | -6.3 | -4.7 |
| Cc1ccc(C(=O)C2CC2)cc1 + [H][H] (hydrogen) -> CCCC(=O)c1ccc(C)cc1 | -34.3 | -26.8 |
| Cc1ccc(C(=O)C2CC2)cc1 + C#N (hydrogen cyanide) -> Cc1ccc(C(O)(C#N)C2CC2)cc1 | -5.7 | 5.6 |
| Cc1ccc(C(=O)C2CC2)cc1 + [H][H] (hydrogen) -> Cc1ccc(C(O)C2CC2)cc1 | -9.8 | -1.2 |
| CCc1cccc([N+](=O)[O-])c1C(C)=O + [H][H] (hydrogen) -> CCc1cccc([N+](=O)[O-])c1C(C)O | -12.7 | -3.1 |
| CCc1cccc([N+](=O)[O-])c1C(C)=O + ClCl (chlorine) -> CCc1cccc([N+](=O)[O-])c1C(=O)CCl + Cl (hydrogen chloride) | -25.6 | -24.6 |
| CCc1cccc([N+](=O)[O-])c1C(C)=O + ClCl (chlorine) -> CC(=O)c1c(CCCl)cccc1[N+](=O)[O-] + Cl (hydrogen chloride) | -28.3 | -27.7 |
| CCc1cccc([N+](=O)[O-])c1C(C)=O + CN (methylamine) -> CCc1cccc([N+](=O)[O-])c1C(C)=NC + O (water) | -1.7 | -0.9 |
| CCc1cccc([N+](=O)[O-])c1C(C)=O + C (methane) -> CC (ethane) + CCc1cccc([N+](=O)[O-])c1C=O | 10.2 | 9.5 |
| CCc1cccc([N+](=O)[O-])c1C(C)=O + ClCl (chlorine) -> CCc1c(Cl)ccc([N+](=O)[O-])c1C(C)=O + Cl (hydrogen chloride) | -28.6 | -27.8 |
| CCc1cccc([N+](=O)[O-])c1C(C)=O + O[N+](=O)[O-] (nitric acid) -> CCc1cc([N+](=O)[O-])cc([N+](=O)[O-])c1C(C)=O + O (water) | -27.4 | -26.0 |
| CCc1cccc([N+](=O)[O-])c1C(C)=O + 3 [H][H] (hydrogen) -> CCc1cccc(N)c1C(C)=O + 2 O (water) | -111.6 | -108.9 |
| OB(O)n1cccc1 + ClCl (chlorine) -> OB(O)n1cccc1Cl + Cl (hydrogen chloride) | -28.2 | -27.3 |
| OB(O)n1cccc1 + O[N+](=O)[O-] (nitric acid) -> O=[N+]([O-])c1ccn(B(O)O)c1 + O (water) | -30.3 | -28.9 |
| OB(O)n1cccc1 + O[N+](=O)[O-] (nitric acid) -> O=[N+]([O-])c1cccn1B(O)O + O (water) | -30.9 | -28.8 |
| OB(O)n1cccc1 + ClCl (chlorine) -> OB(O)n1ccc(Cl)c1 + Cl (hydrogen chloride) | -27.4 | -26.9 |